Conformers, calculated (gas phase, atoms numbered as in the SMILES, hydrogens last, ±0.1 kcal/mol)

**O=C(O)c1nc(Oc2ccncc2)no1**

| conformer | shape | relative energy (kcal/mol) |
| --- | --- | --- |
| 1 | O1-C2-O3-H16 -180°; O1-C2-C4-N5 -179°; N5-C6-O7-C8 -177°; C6-O7-C8-C9 1°; hydrogen bond O3-H···N5 2.19 Å | 0.00 |
| 2 | O1-C2-O3-H16 0°; O1-C2-C4-N5 -177°; N5-C6-O7-C8 179°; C6-O7-C8-C9 179° | 0.18 |
| 3 | O1-C2-O3-H16 0°; O1-C2-C4-N5 0°; N5-C6-O7-C8 180°; C6-O7-C8-C9 1° | 0.56 |
| 4 | O1-C2-O3-H16 0°; O1-C2-C4-N5 178°; N5-C6-O7-C8 41°; C6-O7-C8-C9 -154° | 0.66 |
| 5 | O1-C2-O3-H16 -180°; O1-C2-C4-N5 -180°; N5-C6-O7-C8 43°; C6-O7-C8-C9 37°; hydrogen bond O3-H···N5 2.19 Å | 0.84 |

**O=C(O)c1nc(S(=O)(=O)c2nc(Cl)cs2)nn1C(F)(F)F**

| conformer | shape | relative energy (kcal/mol) |
| --- | --- | --- |
| 1 | O1-C2-O3-H22 -180°; O1-C2-C4-N5 -179°; N5-C6-S7-O8 175°; C6-S7-C10-N11 58°; N16-N17-C18-F19 119°; hydrogen bond O3-H···N5 2.14 Å | 0.00 |
| 2 | O1-C2-O3-H22 180°; O1-C2-C4-N5 179°; N5-C6-S7-O8 31°; C6-S7-C10-N11 -68°; N16-N17-C18-F19 0°; hydrogen bond O3-H···N5 2.14 Å | 0.04 |
| 3 | O1-C2-O3-H22 -180°; O1-C2-C4-N5 180°; N5-C6-S7-O8 107°; C6-S7-C10-N11 66°; N16-N17-C18-F19 1°; hydrogen bond O3-H···N5 2.14 Å | 0.05 |
| 4 | O1-C2-O3-H22 180°; O1-C2-C4-N5 -179°; N5-C6-S7-O8 16°; C6-S7-C10-N11 64°; N16-N17-C18-F19 119°; hydrogen bond O3-H···N5 2.14 Å | 0.06 |
| 5 | O1-C2-O3-H22 -180°; O1-C2-C4-N5 180°; N5-C6-S7-O8 146°; C6-S7-C10-N11 59°; N16-N17-C18-F19 0°; hydrogen bond O3-H···N5 2.14 Å | 0.06 |

**O=C(O)c1nc[nH]c1CCC[C@@H]1CCCCN1**

| conformer | shape | relative energy (kcal/mol) |
| --- | --- | --- |
| 1 | O1-C2-O3-H18 -180°; O1-C2-C4-N5 179°; N7-C8-C9-C10 -79°; C8-C9-C10-C11 49°; C9-C10-C11-C12 70°; C11 on C12 equatorial; hydrogen bond O3-H···N5 2.07 Å; hydrogen bond N7-H···N17 1.98 Å | 0.00 |
| 2 | O1-C2-O3-H18 179°; O1-C2-C4-N5 -178°; N7-C8-C9-C10 63°; C8-C9-C10-C11 86°; C9-C10-C11-C12 -59°; C11 on C12 equatorial; hydrogen bond O3-H···N5 2.07 Å | 3.09 |
| 3 | O1-C2-O3-H18 0°; O1-C2-C4-N5 -2°; N7-C8-C9-C10 9°; C8-C9-C10-C11 71°; C9-C10-C11-C12 -143°; C11 on C12 equatorial; hydrogen bond N7-H···N17 2.03 Å | 4.31 |
| 4 | O1-C2-O3-H18 0°; O1-C2-C4-N5 -179°; N7-C8-C9-C10 56°; C8-C9-C10-C11 55°; C9-C10-C11-C12 54°; C11 on C12 equatorial | 5.01 |
| 5 | O1-C2-O3-H18 -180°; O1-C2-C4-N5 179°; N7-C8-C9-C10 -56°; C8-C9-C10-C11 -56°; C9-C10-C11-C12 -56°; C11 on C12 axial; hydrogen bond O3-H···N5 2.07 Å | 5.79 |

**O=C(O)c1nc[nH]c1CN/C=N/O**

| conformer | shape | relative energy (kcal/mol) |
| --- | --- | --- |
| 1 | O1-C2-O3-H14 -179°; O1-C2-C4-N5 178°; N7-C8-C9-N10 -70°; C8-C9-N10-C11 72°; C9-N10-C11-N12 4°; hydrogen bond O3-H···N5 2.08 Å; hydrogen bond N7-H···N12 2.14 Å | 0.00 |
| 2 | O1-C2-O3-H14 0°; O1-C2-C4-N5 173°; N7-C8-C9-N10 -75°; C8-C9-N10-C11 72°; C9-N10-C11-N12 6°; hydrogen bond N7-H···N12 2.18 Å | 2.97 |
| 3 | O1-C2-O3-H14 -179°; O1-C2-C4-N5 177°; N7-C8-C9-N10 -134°; C8-C9-N10-C11 170°; C9-N10-C11-N12 -12°; hydrogen bond O3-H···N5 2.06 Å; hydrogen bond N10-H···O1 1.98 Å | 3.30 |